## Conformers, calculated (isolated molecules, atoms numbered as in the SMILES, hydrogens last, ±0.1 kcal/mol)

### CN(c1cocn1)[C@@H]1CC[C@@H]2CCCCC[C@H]2C1

conformer: shape | relative energy (kcal/mol)
1: C1-N2-C3-C4 131°; C1-N2-C8-C9 159°; N2 on C8 axial; C12 on C11 equatorial; C16 on C17 equatorial | 0.00
2: C1-N2-C3-C4 132°; C1-N2-C8-C9 157°; N2 on C8 axial; C12 on C11 equatorial; C16 on C17 equatorial | 0.52
3: C1-N2-C3-C4 3°; C1-N2-C8-C9 86°; N2 on C8 axial; C12 on C11 equatorial; C16 on C17 equatorial | 1.84
4: C1-N2-C3-C4 8°; C1-N2-C8-C9 51° | 2.00

### CN(c1cocn1)[C@@H]1CC[C@H]2CCCCC[C@H]2C1

1: C1-N2-C3-C4 153°; C1-N2-C8-C9 59°; N2 on C8 equatorial; C12 on C11 equatorial; C16 on C17 axial | 0.00
2: C1-N2-C3-C4 -152°; C1-N2-C8-C9 65°; N2 on C8 equatorial; C12 on C11 equatorial; C16 on C17 axial | 0.28
3: C1-N2-C3-C4 -8°; C1-N2-C8-C9 68°; N2 on C8 equatorial; C12 on C11 equatorial; C16 on C17 axial | 0.50
4: C1-N2-C3-C4 -153°; C1-N2-C8-C9 64°; N2 on C8 equatorial; C12 on C11 equatorial; C16 on C17 axial | 1.71